Computed electron affinities of radicals (gas phase, 298.15 K, from a machine-learned potential, ±0.5 kcal/mol):

radical: anion; electron affinity (kcal/mol)
C=CN1CCC([O])C1: C=CN1CCC([O-])C1; 52.4
O=C1[CH]C(S)CN1O: O=C1[CH-]C(S)CN1O; 53.9
O=C1CC([S])CN1O: O=C1CC([S-])CN1O; 63.3
[O]N1CC(S)CC1=O: O=C1CC(S)CN1[O-]; 42.6
[CH2]C(=O)OCC=CN: [CH2-]C(=O)OCC=CN; 39.7
CC(=O)OCC=C[NH]: CC(=O)OCC=C[NH-]; 39.0
[O]C(=O)CCC(F)Cl: O=C([O-])CCC(F)Cl; 88.2
O=C(O)[CH]CC(F)Cl: O=C(O)[CH-]CC(F)Cl; 51.7
N#C[CH]C(CF)N=O: N#C[CH-]C(CF)N=O; 58.5